A relaxed molecule, calculated positions (Å). Atoms in no particular order

atom  x (Å)   y (Å)   z (Å)
H1    -1.741  0.057   0.174
H2    -0.261  -1.757  -1.894
H3    1.766   -0.634  -0.934
H4    -0.011  -3.177  -0.787
H5    -1.887  2.923   1.009
H6    2.035   -2.057  0.169
H7    0.292   3.250   2.068
C8    -0.658  0.123   0.042
C9    -0.014  -1.208  0.242
C10   0.111   -2.117  -0.947
Br11  0.272   3.538   -0.938
H12   -0.457  0.477   -0.974
Si13  -0.444  2.643   0.958
H14   -0.206  -1.671  1.200
C15   1.331   -1.449  -0.375
O16   -0.131  1.056   0.987

Bonds of each atom but hydrogen, with their lengths:
C8: H1 1.093, C9 1.492, H12 1.095, O16 1.429
C9: C8 1.492, C10 1.502, H14 1.081, C15 1.499
C10: H2 1.079, H4 1.079, C9 1.502, C15 1.504
Br11: Si13 2.216
Si13: H5 1.471, H7 1.464, Br11 2.216, O16 1.618
C15: H3 1.080, H6 1.078, C9 1.499, C10 1.504
O16: C8 1.429, Si13 1.618

SMILES: Br[SiH2]OCC1CC1

Atoms in the order of the SMILES: Br11, Si13, O16, C8, C9, C10, C15